Calculated reaction enthalpies from bond strengths (isolated molecules, 298.15 K, bond dissociation enthalpies in kJ/mol, from a machine-learned potential, ±2 kJ/mol)

NCCC(=O)NCF + hydrogen peroxide (OO) → OCF + NCCC(=O)NO
Broken: C-N in NCCC(=O)NCF 429.2, O-O in hydrogen peroxide (OO) 209.5
Formed: C-O in OCF 431.5, N-O in NCCC(=O)NO 301.7
ΔH = 638.7 - 733.2 = -94.5 kJ/mol

NCCC(=O)NCS + hydrogen ([H][H]) → methylamine (CN) + CC(=O)NCS
Broken: C-C in NCCC(=O)NCS 341.4, H-H in hydrogen ([H][H]) 435.4
Formed: C-H in methylamine (CN) 387.8, C-H in CC(=O)NCS 411.3
ΔH = 776.8 - 799.1 = -22.3 kJ/mol